Conformers, calculated (gas phase, atoms numbered as in the SMILES, hydrogens last, from a machine-learned potential, ±0.004 eV)

**O=[N+]([O-])[C@H]1C[C@H](OC(F)(F)F)CS1**

| conformer | shape | energy above the lowest (eV) |
| --- | --- | --- |
| 1 | O1-N2-C4-C5 -27°; C5-C6-O7-C8 148°; C6-O7-C8-F9 57° | 0.000 |
| 2 | O1-N2-C4-C5 152°; C5-C6-O7-C8 99°; C6-O7-C8-F9 -57° | 0.006 |
| 3 | O1-N2-C4-C5 -44°; C5-C6-O7-C8 148°; C6-O7-C8-F9 -62° | 0.041 |
| 4 | O1-N2-C4-C5 -44°; C5-C6-O7-C8 102°; C6-O7-C8-F9 63° | 0.047 |
| 5 | O1-N2-C4-C5 -24°; C5-C6-O7-C8 -35°; C6-O7-C8-F9 71° | 0.132 |

19
O=[N+]([O-])[C@H]1C[C@H](OC(F)(F)F)CS1 conformer 1, 0.000 eV
O 1.257 2.354 0.164
N 0.117 2.715 0.411
O -0.209 3.821 0.803
C -1.002 1.709 0.251
C -0.665 0.653 -0.779
C 0.110 -0.441 -0.067
O 0.120 -1.593 -0.926
C 1.218 -2.358 -0.848
F 1.449 -2.793 0.398
F 2.320 -1.710 -1.235
F 1.051 -3.404 -1.633
C -0.628 -0.737 1.232
S -1.243 0.864 1.836
H -1.870 2.313 0.012
H -0.107 1.069 -1.614
H -1.598 0.229 -1.151
H 1.129 -0.113 0.126
H -1.465 -1.403 1.033
H 0.018 -1.177 1.986

19
O=[N+]([O-])[C@H]1C[C@H](OC(F)(F)F)CS1 conformer 2, 0.006 eV
O -0.363 -0.879 3.709
N -0.255 -0.872 2.496
O -0.406 -1.834 1.760
C 0.065 0.465 1.864
C 0.817 0.302 0.560
C -0.224 0.132 -0.538
O 0.348 0.369 -1.835
C 0.691 -0.731 -2.521
F 1.558 -1.500 -1.852
F 1.252 -0.354 -3.653
F -0.361 -1.503 -2.807
C -1.285 1.192 -0.308
S -1.493 1.314 1.492
H 0.609 1.001 2.634
H 1.514 -0.531 0.601
H 1.371 1.222 0.369
H -0.660 -0.863 -0.499
H -0.943 2.145 -0.708
H -2.235 0.926 -0.764

19
O=[N+]([O-])[C@H]1C[C@H](OC(F)(F)F)CS1 conformer 3, 0.041 eV
O 1.773 -2.683 0.076
N 0.791 -2.801 -0.639
O 0.485 -3.800 -1.267
C -0.115 -1.594 -0.799
C -0.358 -0.930 0.563
C 0.046 0.535 0.494
O -1.100 1.271 0.021
C -1.225 2.517 0.492
F -1.373 2.549 1.822
F -0.162 3.285 0.215
F -2.290 3.065 -0.058
C 1.193 0.630 -0.497
S 0.685 -0.406 -1.890
H -1.005 -1.988 -1.276
H -1.399 -1.021 0.858
H 0.266 -1.426 1.303
H 0.328 0.911 1.476
H 2.103 0.239 -0.045
H 1.359 1.644 -0.849

19
O=[N+]([O-])[C@H]1C[C@H](OC(F)(F)F)CS1 conformer 4, 0.047 eV
O -0.148 -2.033 -2.541
N -0.964 -1.126 -2.537
O -1.858 -0.972 -3.351
C -0.848 -0.070 -1.453
C -0.589 -0.730 -0.095
C 0.581 -0.031 0.579
O 0.141 1.194 1.200
C -0.017 1.139 2.527
F 1.129 0.875 3.168
F -0.885 0.189 2.903
F -0.467 2.305 2.943
C 1.557 0.340 -0.517
S 0.531 1.027 -1.842
H -1.780 0.480 -1.518
H -0.311 -1.768 -0.271
H -1.477 -0.704 0.530
H 1.051 -0.665 1.329
H 2.087 -0.545 -0.863
H 2.266 1.097 -0.191

**O=[N+]([O-])[C@H]1C[C@@H](OC(F)(F)F)CS1**

| conformer | shape | energy above the lowest (eV) |
| --- | --- | --- |
| 1 | O1-N2-C4-C5 -44°; C5-C6-O7-C8 -148°; C6-O7-C8-F9 64° | 0.000 |
| 2 | O1-N2-C4-C5 -43°; C5-C6-O7-C8 -98°; C6-O7-C8-F9 176° | 0.012 |
| 3 | O1-N2-C4-C5 -143°; C5-C6-O7-C8 -100°; C6-O7-C8-F9 176° | 0.041 |
| 4 | O1-N2-C4-C5 -132°; C5-C6-O7-C8 -146°; C6-O7-C8-F9 64° | 0.046 |

19
O=[N+]([O-])[C@H]1C[C@@H](OC(F)(F)F)CS1 conformer 1, 0.000 eV
O -1.661 -1.895 1.674
N -0.537 -2.368 1.681
O -0.204 -3.406 2.228
C 0.562 -1.587 0.988
C 0.082 -1.054 -0.361
C 0.285 0.457 -0.386
O -0.663 0.999 -1.320
C -0.265 2.097 -1.975
F 0.783 1.862 -2.773
F -1.266 2.525 -2.718
F 0.103 3.084 -1.148
C 0.046 0.960 1.027
S 1.021 -0.182 2.028
H 1.391 -2.283 0.936
H 0.606 -1.541 -1.180
H -0.984 -1.246 -0.462
H 1.295 0.710 -0.706
H -1.010 0.900 1.281
H 0.415 1.969 1.186

19
O=[N+]([O-])[C@H]1C[C@@H](OC(F)(F)F)CS1 conformer 2, 0.012 eV
O -1.902 -0.548 -2.287
N -1.330 0.502 -2.529
O -1.570 1.245 -3.466
C -0.189 0.912 -1.619
C -0.548 0.679 -0.152
C 0.548 -0.178 0.480
O 0.034 -0.934 1.589
C 0.250 -0.399 2.798
F -0.339 -1.156 3.700
F 1.551 -0.319 3.096
F -0.238 0.845 2.899
C 1.018 -1.148 -0.583
S 1.264 -0.089 -2.022
H 0.002 1.946 -1.884
H -0.678 1.623 0.370
H -1.478 0.116 -0.101
H 1.386 0.432 0.814
H 0.258 -1.903 -0.777
H 1.961 -1.623 -0.327

19
O=[N+]([O-])[C@H]1C[C@@H](OC(F)(F)F)CS1 conformer 3, 0.041 eV
O -0.557 -2.451 1.695
N 0.152 -2.109 0.772
O 0.238 -2.670 -0.309
C 1.115 -0.931 0.991
C 1.231 -0.081 -0.264
C 0.098 0.926 -0.192
O -1.159 0.234 -0.341
C -1.705 0.285 -1.564
F -2.786 -0.464 -1.570
F -2.051 1.533 -1.907
F -0.875 -0.150 -2.518
C 0.116 1.507 1.208
S 0.598 0.148 2.327
H 2.044 -1.433 1.246
H 1.194 -0.693 -1.159
H 2.181 0.452 -0.231
H 0.176 1.707 -0.947
H -0.863 1.884 1.488
H 0.851 2.306 1.273

19
O=[N+]([O-])[C@H]1C[C@@H](OC(F)(F)F)CS1 conformer 4, 0.046 eV
O 2.254 -1.809 -0.559
N 1.957 -0.758 -1.080
O 1.849 -0.556 -2.281
C 1.765 0.494 -0.206
C 0.462 1.194 -0.566
C -0.617 0.543 0.273
O -0.808 -0.779 -0.270
C -2.062 -1.248 -0.228
F -2.900 -0.522 -0.978
F -2.063 -2.484 -0.676
F -2.570 -1.242 1.013
C -0.079 0.448 1.691
S 1.714 0.142 1.547
H 2.639 1.089 -0.455
H 0.548 2.242 -0.280
H 0.258 1.127 -1.631
H -1.556 1.092 0.232
H -0.548 -0.361 2.242
H -0.243 1.388 2.215

**O=[N+]([O-])[C@H]1C[C@@H](S(=O)(=O)CCl)CC[C@@H]1O**

| conformer | shape | energy above the lowest (eV) |
| --- | --- | --- |
| 1 | O1-N2-C4-C5 -116°; C5-C6-S7-O8 -173°; C6-S7-C10-Cl11 -55°; C13-C14-O15-H27 169°; N2 on C4 equatorial; S7 on C6 equatorial; O15 on C14 equatorial; hydrogen bond O15-H···O1 2.21 Å | 0.000 |
| 2 | O1-N2-C4-C5 -113°; C5-C6-S7-O8 68°; C6-S7-C10-Cl11 55°; C13-C14-O15-H27 169°; N2 on C4 equatorial; S7 on C6 equatorial; O15 on C14 equatorial; hydrogen bond O15-H···O1 2.21 Å | 0.012 |
| 3 | O1-N2-C4-C5 -113°; C5-C6-S7-O8 -31°; C6-S7-C10-Cl11 -62°; C13-C14-O15-H27 169°; N2 on C4 equatorial; S7 on C6 equatorial; O15 on C14 equatorial; hydrogen bond O15-H···O1 2.21 Å | 0.078 |
| 4 | O1-N2-C4-C5 -73°; C5-C6-S7-O8 54°; C6-S7-C10-Cl11 -54°; C13-C14-O15-H27 80°; N2 on C4 equatorial; S7 on C6 equatorial; O15 on C14 equatorial | 0.085 |
| 5 | O1-N2-C4-C5 -64°; C5-C6-S7-O8 54°; C6-S7-C10-Cl11 -53°; C13-C14-O15-H27 -54°; N2 on C4 equatorial; S7 on C6 equatorial; O15 on C14 equatorial | 0.114 |

**O=[N+]([O-])[C@H]1C[C@H](S)[C@H](C#COC(F)(F)F)[C@@H]2CNC[C@H]21**

| conformer | shape | energy above the lowest (eV) |
| --- | --- | --- |
| 1 | O1-N2-C4-C5 -44°; C5-C6-S7-H25 -66°; C10-O11-C12-F13 -58°; N2 on C4 axial; S7 on C6 equatorial; C9 on C8 axial; C17 on C16 equatorial; C19 on C20 equatorial | 0.000 |
| 2 | O1-N2-C4-C5 -42°; C5-C6-S7-H25 78°; C10-O11-C12-F13 61°; N2 on C4 axial; S7 on C6 equatorial; C9 on C8 axial; C17 on C16 equatorial; C19 on C20 equatorial | 0.054 |
| 3 | O1-N2-C4-C5 -44°; C5-C6-S7-H25 167°; C10-O11-C12-F13 -60°; N2 on C4 axial; S7 on C6 equatorial; C9 on C8 axial; C17 on C16 equatorial; C19 on C20 equatorial | 0.074 |

**O=[N+]([O-])[C@H]1C[C@H](S)[C@@H](C#COC(F)(F)F)[C@@H]2CNC[C@@H]21**

| conformer | shape | energy above the lowest (eV) |
| --- | --- | --- |
| 1 | O1-N2-C4-C5 -106°; C5-C6-S7-H25 -178°; C10-O11-C12-F13 -58°; N2 on C4 axial; S7 on C6 equatorial; C9 on C8 equatorial; C17 on C16 equatorial; C19 on C20 axial | 0.000 |
| 2 | O1-N2-C4-C5 -106°; C5-C6-S7-H25 -178°; C10-O11-C12-F13 179°; N2 on C4 axial; S7 on C6 equatorial; C9 on C8 equatorial; C17 on C16 equatorial; C19 on C20 axial | 0.008 |
| 3 | O1-N2-C4-C5 71°; C5-C6-S7-H25 54°; C10-O11-C12-F13 -60°; N2 on C4 axial; S7 on C6 equatorial; C9 on C8 equatorial; C17 on C16 equatorial; C19 on C20 axial | 0.040 |
| 4 | O1-N2-C4-C5 -51°; C5-C6-S7-H25 -175°; C10-O11-C12-F13 -61° | 0.050 |
| 5 | O1-N2-C4-C5 -96°; C5-C6-S7-H25 -58°; C10-O11-C12-F13 179°; N2 on C4 axial; S7 on C6 equatorial; C9 on C8 equatorial; C17 on C16 equatorial; C19 on C20 axial | 0.064 |

**O=[N+]([O-])[C@H]1C[C@]1(C#Cc1ccccn1)[C@H](CO)OC(F)(F)F**

| conformer | shape | energy above the lowest (eV) |
| --- | --- | --- |
| 1 | O1-N2-C4-C5 -165°; C5-C6-C15-C16 -150°; C6-C15-C16-O17 64°; C15-C16-O17-H33 -80°; C6-C15-O18-C19 -112° | 0.000 |
| 2 | O1-N2-C4-C5 -10°; C5-C6-C15-C16 81°; C6-C15-C16-O17 175°; C15-C16-O17-H33 66°; C6-C15-O18-C19 -118° | 0.009 |
| 3 | O1-N2-C4-C5 -11°; C5-C6-C15-C16 84°; C6-C15-C16-O17 -65°; C15-C16-O17-H33 -78°; C6-C15-O18-C19 -172° | 0.037 |
| 4 | O1-N2-C4-C5 170°; C5-C6-C15-C16 82°; C6-C15-C16-O17 173°; C15-C16-O17-H33 -178°; C6-C15-O18-C19 -119° | 0.066 |
| 5 | O1-N2-C4-C5 175°; C5-C6-C15-C16 -149°; C6-C15-C16-O17 175°; C15-C16-O17-H33 65°; C6-C15-O18-C19 -102° | 0.080 |